## Computed bond lengths and angles (isolated molecules, atoms numbered as in the SMILES, hydrogens last)

### O=C(O[C@@]1(C(F)(F)F)CCNC1)[C@H]1CCCNC1

bond,length (Å)
O1=C2,1.206
C2-O3,1.346
O3-C4,1.436
C4-C5,1.523
C5-F6,1.339
C5-F7,1.334
C5-F8,1.334
C4-C9,1.537
C9-C10,1.537
C10-N11,1.464
N11-C12,1.457
C2-C13,1.508
C13-C14,1.523
C14-C15,1.525
C15-C16,1.520
C16-N17,1.458
N17-C18,1.454
C12-C4,1.553
C18-C13,1.531
C9-H19,1.088
C9-H20,1.087
C10-H21,1.087
C10-H22,1.091
N11-H23,1.013
C12-H24,1.090
C12-H25,1.086
C13-H26,1.093
C14-H27,1.093
C14-H28,1.089
C15-H29,1.092
C15-H30,1.090
C16-H31,1.102
C16-H32,1.089
N17-H33,1.010
C18-H34,1.103
C18-H35,1.088

angle,value (degrees)
O1-C2-O3,123.9
O1-C2-C13,125.7
O3-C2-C13,110.4
C2-O3-C4,119.6
O3-C4-C5,101.6
O3-C4-C9,114.1
O3-C4-C12,114.9
C5-C4-C9,111.1
C5-C4-C12,110.7
C9-C4-C12,104.5
C4-C5-F6,110.2
C4-C5-F7,112.2
C4-C5-F8,111.7
F6-C5-F7,107.3

### O=C(OC1(C(F)F)CCCOCCC1)C(F)(F)n1cnnn1

bond,length (Å)
O1=C2,1.196
C2-O3,1.317
O3-C4,1.470
C4-C5,1.527
C5-F6,1.356
C5-F7,1.357
C4-C8,1.538
C8-C9,1.531
C9-C10,1.513
C10-O11,1.422
O11-C12,1.415
C12-C13,1.517
C13-C14,1.525
C2-C15,1.547
C15-F16,1.343
C15-F17,1.332
C15-N18,1.434
N18:C19,1.346
C19:N20,1.308
N20:N21,1.365
N21:N22,1.284
C14-C4,1.547
N22:N18,1.349
C5-H23,1.086
C8-H24,1.088
C8-H25,1.091
C9-H26,1.090
C9-H27,1.092
C10-H28,1.091
C10-H29,1.093
C12-H30,1.090
C12-H31,1.095
C13-H32,1.090
C13-H33,1.092
C14-H34,1.091
C14-H35,1.086
C19-H36,1.074

angle,value (degrees)
O1-C2-O3,129.4
O1-C2-C15,122.3
O3-C2-C15,108.3
C2-O3-C4,118.9
O3-C4-C5,100.9
O3-C4-C8,107.1
O3-C4-C14,107.9
C5-C4-C8,110.8
C5-C4-C14,109.9
C8-C4-C14,118.7
C4-C5-F6,110.3
C4-C5-F7,110.2
F6-C5-F7,106.8
C4-C8-C9,118.1

### O=C(OC1(CCO)CCCCCCC1)c1cnccn1

bond,length (Å)
O1=C2,1.206
C2-O3,1.329
O3-C4,1.471
C4-C5,1.530
C5-C6,1.524
C6-O7,1.417
C4-C8,1.531
C8-C9,1.533
C9-C10,1.539
C10-C11,1.533
C11-C12,1.530
C12-C13,1.526
C13-C14,1.536
C2-C15,1.499
C15:C16,1.393
C16:N17,1.332
N17:C18,1.333
C18:C19,1.391
C19:N20,1.332
C14-C4,1.526
N20:C15,1.334
C5-H21,1.094
C5-H22,1.090
C6-H23,1.089
C6-H24,1.093
O7-H25,0.963
C8-H26,1.090
C8-H27,1.092
C9-H28,1.093
C9-H29,1.091
C10-H30,1.091
C10-H31,1.095
C11-H32,1.091
C11-H33,1.092
C12-H34,1.093
C12-H35,1.093
C13-H36,1.090
C13-H37,1.090
C14-H38,1.086
C14-H39,1.090
C16-H40,1.081
C18-H41,1.082
C19-H42,1.081

angle,value (degrees)
O1-C2-O3,127.3
O1-C2-C15,121.9
O3-C2-C15,110.8
C2-O3-C4,121.5
O3-C4-C5,108.5
O3-C4-C8,101.8
O3-C4-C14,110.2
C5-C4-C8,111.3
C5-C4-C14,111.3
C8-C4-C14,113.3
C4-C5-C6,116.5
C5-C6-O7,114.1
C4-C8-C9,117.3
C8-C9-C10,118.1